## Electron affinities of radicals, calculated (isolated molecules, 298.15 K, ±0.02 eV)

radical: anion | electron affinity (eV)
CC(C)[C]1CC([N+](=O)[O-])CCC1=O: CC(C)[C-]1CC([N+](=O)[O-])CCC1=O | 2.101
CC(C)C1CC([N+](=O)[O-])C[CH]C1=O: CC(C)C1CC([N+](=O)[O-])C[CH-]C1=O | 2.256
[O]N=CCn1ncnc1Sc1ncc(NO)o1: [O-]N=CCn1ncnc1Sc1ncc(NO)o1 | 2.651
O[N]c1cnc(Sc2ncnn2CC=NO)o1: ON=CCn1ncnc1Sc1ncc([N-]O)o1 | 2.159
[O]Nc1cnc(Sc2ncnn2CC=NO)o1: [O-]Nc1cnc(Sc2ncnn2CC=NO)o1 | 1.801
CC#CC1CCC=CC1[CH]C(=O)O: CC#CC1CCC=CC1[CH-]C(=O)O | 1.844
CC#CC1CCC=CC1CC([O])=O: CC#CC1CCC=CC1CC(=O)[O-] | 3.458
CC(C)([O])CCN: CC(C)([O-])CCN | 2.240